Calculated bond dissociation enthalpies (gas phase, 298.15 K, some bonds left out, from a machine-learned potential, ±0.5 kcal/mol):

**O=Cc1nn[nH]n1**

{"bond": "C-C", "radicals_formed": "[CH]=O + [c]1nn[nH]n1", "bond_dissociation_enthalpy_kcal_per_mol": 102.9}
{"bond": "C-H", "radicals_formed": "O=[C]c1nn[nH]n1 + [H]", "bond_dissociation_enthalpy_kcal_per_mol": 92.4}
{"bond": "N-H", "radicals_formed": "O=CC1=N[N]N=N1 + [H]", "bond_dissociation_enthalpy_kcal_per_mol": 114.1}

**C=Cc1cscc1C=C**

{"bond": "C-C", "radicals_formed": "[CH]=C + C=Cc1[c]csc1", "bond_dissociation_enthalpy_kcal_per_mol": 116.6}
{"bond": "C-H", "radicals_formed": "[CH]=Cc1cscc1C=C + [H]", "bond_dissociation_enthalpy_kcal_per_mol": 111.5}
{"bond": "C-H", "radicals_formed": "C=[C]c1cscc1C=C + [H]", "bond_dissociation_enthalpy_kcal_per_mol": 102.6}
{"bond": "C-H", "radicals_formed": "C=Cc1[c]scc1C=C + [H]", "bond_dissociation_enthalpy_kcal_per_mol": 117.7}

**COC1NC(=O)C1C=O**

{"bond": "C-O", "radicals_formed": "[CH3] + [O]C1NC(=O)C1C=O", "bond_dissociation_enthalpy_kcal_per_mol": 83.5}
{"bond": "C-O", "radicals_formed": "C[O] + O=CC1[CH]NC1=O", "bond_dissociation_enthalpy_kcal_per_mol": 90.1}
{"bond": "C-C", "radicals_formed": "COC1[CH]C(=O)N1 + [CH]=O", "bond_dissociation_enthalpy_kcal_per_mol": 83.1}
{"bond": "C-H", "radicals_formed": "[CH2]OC1NC(=O)C1C=O + [H]", "bond_dissociation_enthalpy_kcal_per_mol": 97.3}
{"bond": "C-H", "radicals_formed": "CO[C]1NC(=O)C1C=O + [H]", "bond_dissociation_enthalpy_kcal_per_mol": 98.0}
{"bond": "N-H", "radicals_formed": "COC1[N]C(=O)C1C=O + [H]", "bond_dissociation_enthalpy_kcal_per_mol": 109.6}
{"bond": "C-H", "radicals_formed": "COC1NC(=O)[C]1C=O + [H]", "bond_dissociation_enthalpy_kcal_per_mol": 94.7}
{"bond": "C-H", "radicals_formed": "COC1NC(=O)C1[C]=O + [H]", "bond_dissociation_enthalpy_kcal_per_mol": 90.9}

**CC(=O)C=C(O)Cl**

{"bond": "C-C", "radicals_formed": "[CH3] + O=[C]C=C(O)Cl", "bond_dissociation_enthalpy_kcal_per_mol": 90.4}
{"bond": "C-C", "radicals_formed": "C[C]=O + [CH]=C(O)Cl", "bond_dissociation_enthalpy_kcal_per_mol": 110.1}
{"bond": "C-O", "radicals_formed": "CC(=O)C=[C]Cl + [OH]", "bond_dissociation_enthalpy_kcal_per_mol": 118.8}
{"bond": "C-H", "radicals_formed": "[CH2]C(=O)C=C(O)Cl + [H]", "bond_dissociation_enthalpy_kcal_per_mol": 95.9}
{"bond": "C-H", "radicals_formed": "CC(=O)[C]=C(O)Cl + [H]", "bond_dissociation_enthalpy_kcal_per_mol": 118.1}
{"bond": "O-H", "radicals_formed": "CC(=O)C=C([O])Cl + [H]", "bond_dissociation_enthalpy_kcal_per_mol": 88.6}

**CC(=O)OC=C(C)O**

{"bond": "C-C", "radicals_formed": "[CH3] + CC(O)=CO[C]=O", "bond_dissociation_enthalpy_kcal_per_mol": 94.9}
{"bond": "C-O", "radicals_formed": "C[C]=O + CC(O)=C[O]", "bond_dissociation_enthalpy_kcal_per_mol": 62.9}
{"bond": "C-O", "radicals_formed": "CC([O])=O + [CH]=C(C)O", "bond_dissociation_enthalpy_kcal_per_mol": 101.3}
{"bond": "C-C", "radicals_formed": "CC(=O)OC=[C]O + [CH3]", "bond_dissociation_enthalpy_kcal_per_mol": 103.8}
{"bond": "C-O", "radicals_formed": "C[C]=COC(C)=O + [OH]", "bond_dissociation_enthalpy_kcal_per_mol": 111.6}
{"bond": "C-H", "radicals_formed": "[CH2]C(=O)OC=C(C)O + [H]", "bond_dissociation_enthalpy_kcal_per_mol": 98.2}
{"bond": "C-H", "radicals_formed": "CC(=O)O[C]=C(C)O + [H]", "bond_dissociation_enthalpy_kcal_per_mol": 115.8}
{"bond": "C-H", "radicals_formed": "[CH2]C(O)=COC(C)=O + [H]", "bond_dissociation_enthalpy_kcal_per_mol": 88.7}

**C=CNC(C=C)CC#N**

{"bond": "C-N", "radicals_formed": "[CH]=C + C=CC([NH])CC#N", "bond_dissociation_enthalpy_kcal_per_mol": 100.3}
{"bond": "C-N", "radicals_formed": "C=C[NH] + C=C[CH]CC#N", "bond_dissociation_enthalpy_kcal_per_mol": 58.9}
{"bond": "C-C", "radicals_formed": "C=CN[CH]CC#N + [CH]=C", "bond_dissociation_enthalpy_kcal_per_mol": 92.2}
{"bond": "C-C", "radicals_formed": "C=C[CH]NC=C + [CH2]C#N", "bond_dissociation_enthalpy_kcal_per_mol": 61.3}
{"bond": "C-C", "radicals_formed": "[CH2]C(C=C)NC=C + [C]#N", "bond_dissociation_enthalpy_kcal_per_mol": 121.9}
{"bond": "C-H", "radicals_formed": "[CH]=CNC(C=C)CC#N + [H]", "bond_dissociation_enthalpy_kcal_per_mol": 112.3}
{"bond": "C-H", "radicals_formed": "C=[C]NC(C=C)CC#N + [H]", "bond_dissociation_enthalpy_kcal_per_mol": 108.0}
{"bond": "N-H", "radicals_formed": "C=C[N]C(C=C)CC#N + [H]", "bond_dissociation_enthalpy_kcal_per_mol": 85.4}
{"bond": "C-H", "radicals_formed": "C=CN[C](C=C)CC#N + [H]", "bond_dissociation_enthalpy_kcal_per_mol": 81.7}
{"bond": "C-H", "radicals_formed": "C=[C]C(CC#N)NC=C + [H]", "bond_dissociation_enthalpy_kcal_per_mol": 109.5}
{"bond": "C-H", "radicals_formed": "[CH]=CC(CC#N)NC=C + [H]", "bond_dissociation_enthalpy_kcal_per_mol": 110.9}
{"bond": "C-H", "radicals_formed": "C=CNC([CH]C#N)C=C + [H]", "bond_dissociation_enthalpy_kcal_per_mol": 93.8}